Isomers, computed (isolated molecules, 298.15 K)

C5H8O2S (±0.016 eV)

| isomer | enthalpy above the lowest of these (eV) |
| --- | --- |
| CC(=O)O/C=C\CS | 0.000 |
| CSC(=C=O)CCO | 0.813 |
| CC(=O)C[C@@H]1O[C@H]1S | 0.925 |
| CC(=O)/C=C/[S@@](C)=O | 1.041 |
| C=C[C@@H](C=O)[S@](C)=O | 1.418 |

C19H17N3O2 (±0.015 eV)

| isomer | enthalpy above the lowest of these (eV) |
| --- | --- |
| O/N=C/c1c(/N=N/[C@@H]2CCCc3ccoc32)ccc2ccccc12 | 0.000 |
| O/N=C\c1c(/N=N/[C@@H]2CCCc3ccoc32)ccc2ccccc12 | 0.028 |

C12H18N2 (±0.03 eV)

| isomer | enthalpy above the lowest of these (eV) |
| --- | --- |
| Nc1ccc([C@H]2CC[C@H](N)CC2)cc1 | 0.000 |
| NC[C@@H]1CC[C@H](c2ccc(N)cc2)C1 | 0.333 |
| NC[C@H]1CC[C@H](c2ccncc2)CC1 | 0.345 |
| CN(C)[C@@H]1CC[C@@H](c2ccncc2)C1 | 1.020 |

C17H12N4O (±0.04 eV)

| isomer | enthalpy above the lowest of these (eV) |
| --- | --- |
| O=C(Nc1cccc2cccnc12)c1cccc2[nH]cnc12 | 0.000 |
| Oc1cccc(/C=C/c2ncnc3c2ccc2[nH]ncc23)c1 | 1.633 |
| C(=N\c1cccc2n[nH]cc12)/Oc1ccnc2ccccc12 | 2.221 |